# Computed geometry (isolated molecules, Å, at the energy minimum)

31
C12H18Si
C -0.83 0.29 -0.37
H -0.16 3.40 -1.09
H 1.78 1.78 2.32
C -0.29 -1.92 0.77
H -3.09 1.79 -0.88
C 0.57 -3.80 -0.48
C 0.08 3.19 -0.04
C 1.00 1.10 1.99
H 0.93 -4.81 -0.51
H -1.04 0.60 -1.40
H -0.81 3.42 0.55
C -2.05 0.54 0.46
C -0.38 -1.15 -0.40
C 0.17 -3.23 0.72
H -0.59 -1.50 1.72
H 0.88 3.87 0.26
C 0.02 -1.73 -1.60
H 0.79 -3.47 -2.59
H 2.93 1.68 -0.59
H 1.88 1.24 -1.93
C 0.49 -3.04 -1.65
C 2.09 1.05 -0.87
H 2.40 0.01 -0.77
Si 0.60 1.42 0.19
H 0.22 -3.81 1.64
H -0.04 -1.15 -2.51
H -3.91 1.48 0.75
H 0.13 1.25 2.63
H -2.07 0.09 1.44
C -3.07 1.31 0.09
H 1.36 0.08 2.14
SMILES: C=C[C@H](c1ccccc1)[Si](C)(C)C